Conformers of COc1ccc(C(=O)/C=C/[C@@H](O)[S@@](C)=O)cc1, computed (gas phase, atoms numbered as in the SMILES, hydrogens last, ±0.004 eV)

| conformer | shape | energy above the lowest (eV) |
| --- | --- | --- |
| 1 | C1-O2-C3-C4 0°; C5-C6-C7-O8 169°; C6-C7-C9-C10 170°; C9-C10-C11-O12 -6°; C10-C11-O12-H26 89°; hydrogen bond O12-H···O15 1.90 Å | 0.000 |
| 2 | C1-O2-C3-C4 0°; C5-C6-C7-O8 -10°; C6-C7-C9-C10 169°; C9-C10-C11-O12 -7°; C10-C11-O12-H26 89°; hydrogen bond O12-H···O15 1.90 Å | 0.005 |
| 3 | C1-O2-C3-C4 180°; C5-C6-C7-O8 170°; C6-C7-C9-C10 174°; C9-C10-C11-O12 -9°; C10-C11-O12-H26 167°; hydrogen bond O12-H···O15 2.18 Å | 0.041 |
| 4 | C1-O2-C3-C4 179°; C5-C6-C7-O8 24°; C6-C7-C9-C10 32°; C9-C10-C11-O12 130°; C10-C11-O12-H26 87°; hydrogen bond O12-H···O15 1.93 Å | 0.083 |